Conformers of CC(=O)Nc1cc(NC[C@H]2CCCN(C(F)F)[C@@H](NO)C2)cnn1, computed (isolated molecules, atoms numbered as in the SMILES, hydrogens last, ±0.1 kcal/mol)

conformer	shape	energy above the lowest (kcal/mol)
1	C1-C2-N4-C5 -178°; C2-N4-C5-C6 1°; C6-C7-N8-C9 -165°; C7-N8-C9-C10 -176°; N8-C9-C10-C11 66°	0.00
2	C1-C2-N4-C5 -178°; C2-N4-C5-C6 -2°; C6-C7-N8-C9 164°; C7-N8-C9-C10 -66°; N8-C9-C10-C11 177°	2.59
3	C1-C2-N4-C5 178°; C2-N4-C5-C6 0°; C6-C7-N8-C9 179°; C7-N8-C9-C10 -98°; N8-C9-C10-C11 59°	3.01
4	C1-C2-N4-C5 177°; C2-N4-C5-C6 2°; C6-C7-N8-C9 -163°; C7-N8-C9-C10 -137°; N8-C9-C10-C11 -179°	3.20
5	C1-C2-N4-C5 -178°; C2-N4-C5-C6 -2°; C6-C7-N8-C9 11°; C7-N8-C9-C10 -177°; N8-C9-C10-C11 -61°	4.22